# Effects of one substituent, calculated (gas phase, 298.15 K, ±0.03 eV)

## Bond dissociation enthalpy

substituent: molecule; product; bond dissociation enthalpy (eV)
- 2-thienyl: CS(=O)(=O)Cc1cccs1; CS(=O)(=O)[CH]c1cccs1 + [H]; 3.798
- vinyl: C=CCS(C)(=O)=O; C=C[CH]S(C)(=O)=O + [H]; 3.812
- 4-aminophenyl: CS(=O)(=O)Cc1ccc(N)cc1; CS(=O)(=O)[CH]c1ccc(N)cc1 + [H]; 3.884
- amino: CS(=O)(=O)CN; CS(=O)(=O)[CH]N + [H]; 3.900
- dimethylamino: CN(C)CS(C)(=O)=O; CN(C)[CH]S(C)(=O)=O + [H]; 3.912
- isopropenyl: C=C(C)CS(C)(=O)=O; C=C(C)[CH]S(C)(=O)=O + [H]; 3.927
- ethynyl: C#CCS(C)(=O)=O; C#C[CH]S(C)(=O)=O + [H]; 3.967
- 4-cyanophenyl: CS(=O)(=O)Cc1ccc(C#N)cc1; CS(=O)(=O)[CH]c1ccc(C#N)cc1 + [H]; 3.983
- 4-nitrophenyl: CS(=O)(=O)Cc1ccc([N+](=O)[O-])cc1; CS(=O)(=O)[CH]c1ccc([N+](=O)[O-])cc1 + [H]; 3.994
- mercapto: CS(=O)(=O)CS; CS(=O)(=O)[CH]S + [H]; 3.995
- 4-pyridyl: CS(=O)(=O)Cc1ccncc1; CS(=O)(=O)[CH]c1ccncc1 + [H]; 4.045
- methylthio: CSCS(C)(=O)=O; CS[CH]S(C)(=O)=O + [H]; 4.055
- dimethylphosphino: CP(C)CS(C)(=O)=O; CP(C)[CH]S(C)(=O)=O + [H]; 4.115
- phenoxy: CS(=O)(=O)COc1ccccc1; CS(=O)(=O)[CH]Oc1ccccc1 + [H]; 4.181
- methoxy: COCS(C)(=O)=O; CO[CH]S(C)(=O)=O + [H]; 4.182
- bromo: CS(=O)(=O)CBr; CS(=O)(=O)[CH]Br + [H]; 4.292
- acetyl: CC(=O)CS(C)(=O)=O; CC(=O)[CH]S(C)(=O)=O + [H]; 4.294
- dihydroxyboryl: CS(=O)(=O)CB(O)O; CS(=O)(=O)[CH]B(O)O + [H]; 4.299
- trifluoromethoxy: CS(=O)(=O)COC(F)(F)F; CS(=O)(=O)[CH]OC(F)(F)F + [H]; 4.304
- tert-butyl: CC(C)(C)CS(C)(=O)=O; CC(C)(C)[CH]S(C)(=O)=O + [H]; 4.318
- oxiranyl: CS(=O)(=O)CC1CO1; CS(=O)(=O)[CH]C1CO1 + [H]; 4.320
- cyclobutyl: CS(=O)(=O)CC1CCC1; CS(=O)(=O)[CH]C1CCC1 + [H]; 4.323
- 2-hydroxyethyl: CS(=O)(=O)CCCO; CS(=O)(=O)[CH]CCO + [H]; 4.324
- carboxy: CS(=O)(=O)CC(=O)O; CS(=O)(=O)[CH]C(=O)O + [H]; 4.325
- acetoxy: CC(=O)OCS(C)(=O)=O; CC(=O)O[CH]S(C)(=O)=O + [H]; 4.327
- isopropyl: CC(C)CS(C)(=O)=O; CC(C)[CH]S(C)(=O)=O + [H]; 4.345
- chloromethyl: CS(=O)(=O)CCCl; CS(=O)(=O)[CH]CCl + [H]; 4.347
- allyl: C=CCCS(C)(=O)=O; C=CC[CH]S(C)(=O)=O + [H]; 4.348
- methylsulfinyl: CS(=O)CS(C)(=O)=O; CS(=O)[CH]S(C)(=O)=O + [H]; 4.351
- benzyl: CS(=O)(=O)CCc1ccccc1; CS(=O)(=O)[CH]Cc1ccccc1 + [H]; 4.353
- fluoro: CS(=O)(=O)CF; CS(=O)(=O)[CH]F + [H]; 4.371
- hydroxymethyl: CS(=O)(=O)CCO; CS(=O)(=O)[CH]CO + [H]; 4.386
- propargyl: C#CCCS(C)(=O)=O; C#CC[CH]S(C)(=O)=O + [H]; 4.412
- aminomethyl: CS(=O)(=O)CCN; CS(=O)(=O)[CH]CN + [H]; 4.422
- cyanomethyl: CS(=O)(=O)CCC#N; CS(=O)(=O)[CH]CC#N + [H]; 4.439
- nitro: CS(=O)(=O)C[N+](=O)[O-]; CS(=O)(=O)[CH][N+](=O)[O-] + [H]; 4.448
- methoxymethyl: COCCS(C)(=O)=O; COC[CH]S(C)(=O)=O + [H]; 4.462
- fluoromethyl: CS(=O)(=O)CCF; CS(=O)(=O)[CH]CF + [H]; 4.476
- methylsulfonyl: CS(=O)(=O)CS(C)(=O)=O; CS(=O)(=O)[CH]S(C)(=O)=O + [H]; 4.514
- H: CS(C)(=O)=O; [CH2]S(C)(=O)=O + [H]; 4.537

## Hydrogenation of the C=C bond with [H][H]

substituent: molecule; product; reaction enthalpy (eV)
- trifluoromethyl: C=CC(OC(=O)CC(F)(F)F)c1ccc(Cl)cc1; CCC(OC(=O)CC(F)(F)F)c1ccc(Cl)cc1; -1.406
- bromo: C=CC(OC(=O)CBr)c1ccc(Cl)cc1; CCC(OC(=O)CBr)c1ccc(Cl)cc1; -1.399
- ethynyl: C#CCC(=O)OC(C=C)c1ccc(Cl)cc1; C#CCC(=O)OC(CC)c1ccc(Cl)cc1; -1.385
- H: C=CC(OC(C)=O)c1ccc(Cl)cc1; CCC(OC(C)=O)c1ccc(Cl)cc1; -1.384
- methyl: C=CC(OC(=O)CC)c1ccc(Cl)cc1; CCC(=O)OC(CC)c1ccc(Cl)cc1; -1.381
- tert-butyl: C=CC(OC(=O)CC(C)(C)C)c1ccc(Cl)cc1; CCC(OC(=O)CC(C)(C)C)c1ccc(Cl)cc1; -1.374
- acetyl: C=CC(OC(=O)CC(C)=O)c1ccc(Cl)cc1; CCC(OC(=O)CC(C)=O)c1ccc(Cl)cc1; -1.344
- 2-hydroxyethyl: C=CC(OC(=O)CCCO)c1ccc(Cl)cc1; CCC(OC(=O)CCCO)c1ccc(Cl)cc1; -1.299